## Tautomers (calculated, isolated molecules, 298.15 K, ±0.014 to 0.03 eV)

tautomer A: tautomer B, ΔH (A to B) (eV), ΔG (A to B) (eV), B at equilibrium (%)
O=CCCCCC=C(O)O: O=CCCCCCC(=O)O, -1.020, -1.040, >99
OC=CCCCC=C(O)O: O=CCCCCCC(=O)O, -1.326, -1.379, >99
O=C(O)CCCCC=CO: O=CCCCCCC(=O)O, -0.329, -0.352, >99
OC(O)=CCC=S: O=C(O)CCC=S, -0.960, -0.993, >99
OC(O)=CC=CS: O=C(O)CCC=S, -0.776, -0.812, >99
O=C(O)CC=CS: O=C(O)CCC=S, 0.040, 0.021, 31
CC(C)C1=NC(C=O)N=C1: CC(C)c1c[nH]c(C=O)n1, -0.970, -0.951, >99
CC(C)=c1cnc(=CO)[nH]1: CC(C)c1c[nH]c(C=O)n1, -1.177, -1.154, >99
CC(C)c1cnc(C=O)[nH]1: CC(C)c1c[nH]c(C=O)n1, -0.023, -0.024, 71
CC(C)C1=NC(=CO)N=C1: CC(C)c1c[nH]c(C=O)n1, -0.661, -0.673, >99
Cc1ccc(C=C(O)OC(C)CN(C)C)cc1: Cc1ccc(CC(=O)OC(C)CN(C)C)cc1, -0.788, -0.791, >99
O=CC1N=NC(=O)N1: O=Cc1n[nH]c(O)n1, -0.839, -0.822, >99
O=Cc1nnc(O)[nH]1: O=Cc1n[nH]c(O)n1, -0.109, -0.111, 99
O=CC1N=NC(O)=N1: O=Cc1n[nH]c(O)n1, -1.197, -1.177, >99
O=Cc1n[nH]c(=O)[nH]1: O=Cc1n[nH]c(O)n1, 0.405, 0.406, <1
OC(=CF)N=C1CC=CC(=S)C1: O=C(CF)Nc1cccc(S)c1, -2.202, -2.209, >99
O=C(CF)NC1=CC=CC(=S)C1: O=C(CF)Nc1cccc(S)c1, -0.998, -0.993, >99
OC(=CF)N=C1C=CCC(S)=C1: O=C(CF)Nc1cccc(S)c1, -1.961, -1.963, >99
OC(=CF)NC1=CC(=S)CC=C1: O=C(CF)Nc1cccc(S)c1, -2.070, -2.061, >99
COC(O)=C1C=c2cccc(SC)c2=N1: COC(=O)c1cc2cccc(SC)c2[nH]1, -1.426, -1.443, >99
COC(=O)C1C=c2cccc(SC)c2=N1: COC(=O)c1cc2cccc(SC)c2[nH]1, -1.539, -1.533, >99
OC=CC(=S)OCC1CC1: O=CCC(=S)OCC1CC1, 0.199, 0.152, <1
O=CC=C(S)OCC1CC1: O=CCC(=S)OCC1CC1, -0.230, -0.260, >99
C#CC1CCCC(=[N+]([O-])O)O1: C#CC1CCCC([N+](=O)[O-])O1, -0.642, -0.616, >99
C=CCN=C(O)COC(C)=O: C=CCNC(=O)COC(C)=O, -0.565, -0.610, >99
C=CCNC(=O)COC(=C)O: C=CCNC(=O)COC(C)=O, -1.123, -1.161, >99
C=CCNC(O)=COC(C)=O: C=CCNC(=O)COC(C)=O, -1.089, -1.096, >99
C=CCN=C(O)COC(=C)O: C=CCNC(=O)COC(C)=O, -1.774, -1.837, >99
COC(O)=Cc1cccc(-c2ccc(C)cc2)c1: COC(=O)Cc1cccc(-c2ccc(C)cc2)c1, -0.949, -0.961, >99
NC(O)=C1C=c2ccccc2=N1: NC(=O)c1cc2ccccc2[nH]1, -1.098, -1.127, >99
N=C(O)c1cc2ccccc2[nH]1: NC(=O)c1cc2ccccc2[nH]1, -0.558, -0.585, >99
N=C(O)C1C=c2ccccc2=N1: NC(=O)c1cc2ccccc2[nH]1, -1.891, -1.909, >99
NC(=O)C1C=c2ccccc2=N1: NC(=O)c1cc2ccccc2[nH]1, -1.293, -1.303, >99